# Isomers, computed (gas phase, 298.15 K)

## C10H14N2O2 (±0.2 kcal/mol)

| isomer | relative enthalpy (kcal/mol) |
| --- | --- |
| COc1ccc(C/C(CN)=N/O)cc1 | 0.0 |
| COc1ccc(C/C(CN)=N\O)cc1 | 0.2 |

## C3H5BrClN (±0.16 kcal/mol)

| isomer | relative enthalpy (kcal/mol) |
| --- | --- |
| ClCC/N=C\Br | 0.0 |
| ClCC/N=C/Br | 2.8 |

## C10H13N (±0.2 kcal/mol)

| isomer | relative enthalpy (kcal/mol) |
| --- | --- |
| C#C[C@H]1C=C[C@@H](N(C)C)C=C1 | 0.0 |
| C#C[C@H]1C=C[C@H](N(C)C)C=C1 | 0.1 |

## C7H12O (±0.18 kcal/mol)

| isomer | relative enthalpy (kcal/mol) |
| --- | --- |
| C[C@@H]1C=CCC[C@H]1O | 0.0 |
| C[C@@H]1C=CCC[C@@H]1O | 0.5 |

## C6H13NO3 (±0.5 kcal/mol)

| isomer | relative enthalpy (kcal/mol) |
| --- | --- |
| NCC[C@@H](CO)CC(=O)O | 0.0 |
| C[C@@H](CN)OC(=O)CCO | 5.5 |
| COCC[C@@H](O)NC(C)=O | 7.9 |
| C[C@@H](CCN)OC(=O)CO | 7.9 |
| CO[C@@H](CN)CCC(=O)O | 9.7 |
| COC[C@@H](O)CNC(C)=O | 12.4 |
| CN(C)COC(=O)CCO | 16.3 |
| COCCC(=O)[C@@H](O)CN | 28.7 |
| COCOC(=N)CCCO | 31.1 |
| CC(=O)COCOCCN | 33.8 |
| OC[C@@H]1COC[C@@H](NO)C1 | 58.8 |
| COC(=O)CC[N+](C)(C)[O-] | 62.6 |

## C12H18FN4O3P (±0.3 kcal/mol)

| isomer | relative enthalpy (kcal/mol) |
| --- | --- |
| COC(=O)[C@@H]1c2c(N)c(C(N)=O)n(CP(C)C)c2N[C@@H]1F | 0.0 |
| COC(=O)[C@@H]1c2c(N)c(C(N)=O)n(CP(C)C)c2N[C@H]1F | 1.0 |

## C16H26FN3O3S (±0.3 kcal/mol)

| isomer | relative enthalpy (kcal/mol) |
| --- | --- |
| CC[C@@H]1CC[C@@H](OCc2cnc(SCNC)c(O)c2)[C@@H](F)[C@H](O)N1 | 0.0 |
| CC[C@@H]1CC[C@@H](OCc2cnc(SCNC)c(O)c2)[C@H](F)[C@H](O)N1 | 0.7 |
| CC[C@@H]1CC[C@@H](OCc2cnc(SCNC)c(O)c2)[C@@H](F)[C@@H](O)N1 | 2.1 |
| CC[C@@H]1CC[C@@H](OCc2cnc(SCNC)c(O)c2)[C@H](F)[C@@H](O)N1 | 2.1 |

## C10H14O4 (±0.2 kcal/mol)

| isomer | relative enthalpy (kcal/mol) |
| --- | --- |
| C=C[C@@H](OC/C=C/C(=O)OC)C(C)=O | 0.0 |
| C=C[C@@H](OC/C=C\C(=O)OC)C(C)=O | 0.2 |